Computed conformers (gas phase, atoms numbered as in the SMILES, hydrogens last, ±0.004 eV)

**N#CCC1=C[C@@H](c2ccc(Cl)cc2)C1**

conformer,shape,ΔE (eV)
1,C2-C3-C4-C5 -3°; C5-C6-C7-C8 -146°,0.000
2,C2-C3-C4-C5 -122°; C5-C6-C7-C8 -136°,0.019
3,C2-C3-C4-C5 124°; C5-C6-C7-C8 41°,0.026
4,C2-C3-C4-C5 122°; C5-C6-C7-C8 25°,0.028

**O/N=C/NNC1(C#Cc2csc(F)c2)CCCC1**

conformer,shape,ΔE (eV)
1,H19-O1-N2-C3 174°; N2-C3-N4-N5 11°; C3-N4-N5-C6 -108°; N4-N5-C6-C7 55°,0.000
2,H19-O1-N2-C3 -174°; N2-C3-N4-N5 -10°; C3-N4-N5-C6 107°; N4-N5-C6-C7 -53°,0.003
3,H19-O1-N2-C3 -173°; N2-C3-N4-N5 -11°; C3-N4-N5-C6 108°; N4-N5-C6-C7 -52°,0.028
4,H19-O1-N2-C3 177°; N2-C3-N4-N5 142°; C3-N4-N5-C6 153°; N4-N5-C6-C7 57°,0.033
5,H19-O1-N2-C3 -177°; N2-C3-N4-N5 -141°; C3-N4-N5-C6 -154°; N4-N5-C6-C7 -57°,0.037

**O/N=C\NNC1(C#Cc2csc(F)c2)CCCC1**

conformer,shape,ΔE (eV)
1,H19-O1-N2-C3 178°; N2-C3-N4-N5 -160°; C3-N4-N5-C6 101°; N4-N5-C6-C7 54°,0.000
2,H19-O1-N2-C3 -178°; N2-C3-N4-N5 163°; C3-N4-N5-C6 143°; N4-N5-C6-C7 57°,0.039
3,H19-O1-N2-C3 177°; N2-C3-N4-N5 -162°; C3-N4-N5-C6 -144°; N4-N5-C6-C7 -56°,0.076
4,H19-O1-N2-C3 -176°; N2-C3-N4-N5 161°; C3-N4-N5-C6 94°; N4-N5-C6-C7 -56°,0.122